Computed isomers (isolated molecules, 298.15 K)

C7H7NO2 (±0.5 kcal/mol):

isomer: enthalpy above the lowest of these (kcal/mol)
CC(=O)n1ccc(=O)cc1: 0.0
NC(=O)[C@H]1C=CC=CC1=O: 2.0
CC#C[C@H]1CC(=O)NC1=O: 14.1
C#CC[C@H]1CC(=O)NC1=O: 14.6
NCC1=CC(=O)C=CC1=O: 19.8
O=C1C[C@H](c2ccco2)N1: 21.3
c1coc(C2=NCCO2)c1: 25.2
O=c1ccn([C@H]2CO2)cc1: 39.5
CC#C[C@H]1NC(=O)[C@@H]1C=O: 51.7
C#CN[C@H](C#CC)C(=O)O: 76.2
C#C[C@H]1C(=O)N[C@H]1[C@@H]1CO1: 76.6
C#CCOC(=O)[C@H](N)C#C: 84.8

C9H13Br (±0.2 kcal/mol):

C#C[C@H]1CC[C@H](Br)[C@H](C)C1: 0.0
C#C[C@H]1CC[C@H](Br)[C@@H](C)C1: 0.2
C#C[C@H]1CC[C@@H](Br)[C@H](C)C1: 0.3
C#C[C@H]1CC[C@@H](Br)[C@@H](C)C1: 0.4

C14H24O7S3 (±0.3 kcal/mol):

CS[C@H]1CCC[C@](O)(O[C@@H](CCO)S(=O)(=O)[C@H]2O[C@]2(C=O)SC)C1: 0.0
CS[C@H]1CCC[C@@](O)(O[C@H](CCO)S(=O)(=O)[C@@H]2O[C@]2(C=O)SC)C1: 0.1
CS[C@H]1CCC[C@@](O)(O[C@H](CCO)S(=O)(=O)[C@H]2O[C@@]2(C=O)SC)C1: 1.5
CS[C@H]1CCC[C@](O)(O[C@@H](CCO)S(=O)(=O)[C@H]2O[C@@]2(C=O)SC)C1: 6.0

C13H22N3O4PS2 (±0.3 kcal/mol):

C[P@]([C@@H]1CCSC[C@H]1O[C@H]1CCc2[nH]nnc21)[C@@H](O)S(C)(=O)=O: 0.0
C[P@]([C@H]1CCSC[C@H]1O[C@H]1CCc2[nH]nnc21)[C@H](O)S(C)(=O)=O: 2.1
C[P@]([C@H]1CCSC[C@@H]1O[C@H]1CCc2[nH]nnc21)[C@H](O)S(C)(=O)=O: 7.4

C13H13F3O (±0.3 kcal/mol):

CC(=O)C/C=C/Cc1ccc(C(F)(F)F)cc1: 0.0
CC(=O)C/C=C\Cc1ccc(C(F)(F)F)cc1: 0.9

C8H11N (±0.19 kcal/mol):

C#CC/C=C/C(=C)CN: 0.0
C#CC/C=C\C(=C)CN: 2.8